Computed conformers of CC(=O)N[C@H]1C=C[C@H](C#N)C=C1 (gas phase, atoms numbered as in the SMILES, hydrogens last, ±0.1 kcal/mol):

conformer: shape, energy above the lowest (kcal/mol)
- 1: C1-C2-N4-C5 173°; C2-N4-C5-C6 149°, 0.00
- 2: C1-C2-N4-C5 178°; C2-N4-C5-C6 -62°, 1.53
- 3: C1-C2-N4-C5 15°; C2-N4-C5-C6 90°, 3.14
- 4: C1-C2-N4-C5 0°; C2-N4-C5-C6 -64°, 4.49